Conformers (computed, gas phase, atoms numbered as in the SMILES, hydrogens last, ±0.1 kcal/mol)

O=Cc1cccc(C(=O)O)c1OC[C@]12CCCN[C@H]1CCC2

conformer	shape	relative energy (kcal/mol)
1	O1-C2-C3-C4 5°; C6-C7-C8-O9 -151°; C7-C8-O10-H27 -178°; C7-C11-O12-C13 -94°; C11-O12-C13-C14 -177°; C13 on C14 equatorial; C22 on C14 axial; C20 on C19 equatorial	0.00
2	O1-C2-C3-C4 -8°; C6-C7-C8-O9 157°; C7-C8-O10-H27 178°; C7-C11-O12-C13 91°; C11-O12-C13-C14 178°; C13 on C14 equatorial; C22 on C14 axial; C20 on C19 equatorial	0.09
3	O1-C2-C3-C4 3°; C6-C7-C8-O9 -32°; C7-C8-O10-H27 -177°; C7-C11-O12-C13 -48°; C11-O12-C13-C14 -115°; C13 on C14 axial; C22 on C14 equatorial; C20 on C19 axial	1.16
4	O1-C2-C3-C4 15°; C6-C7-C8-O9 -9°; C7-C8-O10-H27 6°; C7-C11-O12-C13 -126°; C11-O12-C13-C14 110°; C13 on C14 equatorial; C22 on C14 axial; C20 on C19 equatorial	1.25
5	O1-C2-C3-C4 174°; C6-C7-C8-O9 -35°; C7-C8-O10-H27 -178°; C7-C11-O12-C13 -99°; C11-O12-C13-C14 176°; C13 on C14 equatorial; C22 on C14 axial; C20 on C19 equatorial	3.05

O=Cc1cccc(C(=O)O)c1OC[C@]12CCCN[C@@H]1CCC2

conformer	shape	relative energy (kcal/mol)
1	O1-C2-C3-C4 8°; C6-C7-C8-O9 -12°; C7-C8-O10-H27 2°; C7-C11-O12-C13 -99°; C11-O12-C13-C14 -178°; C13 on C14 axial; C22 on C14 equatorial; C20 on C19 equatorial; hydrogen bond O10-H···N18 2.14 Å	0.00
2	O1-C2-C3-C4 8°; C6-C7-C8-O9 -156°; C7-C8-O10-H27 -178°; C7-C11-O12-C13 -98°; C11-O12-C13-C14 -175°; C13 on C14 axial; C22 on C14 equatorial; C20 on C19 equatorial	1.20
3	O1-C2-C3-C4 -1°; C6-C7-C8-O9 -146°; C7-C8-O10-H27 -176°; C7-C11-O12-C13 43°; C11-O12-C13-C14 127°; C13 on C14 axial; C22 on C14 equatorial; C20 on C19 equatorial	1.62
4	O1-C2-C3-C4 -1°; C6-C7-C8-O9 147°; C7-C8-O10-H27 176°; C7-C11-O12-C13 -46°; C11-O12-C13-C14 -126°; C13 on C14 axial; C22 on C14 equatorial; C20 on C19 equatorial	2.04
5	O1-C2-C3-C4 -2°; C6-C7-C8-O9 -35°; C7-C8-O10-H27 -178°; C7-C11-O12-C13 -47°; C11-O12-C13-C14 -118°; C13 on C14 axial; C22 on C14 equatorial; C20 on C19 equatorial	2.27

CCc1cc(CN)ccn1

conformer	shape	relative energy (kcal/mol)
1	C1-C2-C3-C4 -106°; C4-C5-C6-N7 -31°; C5-C6-N7-H19 174°	0.00
2	C1-C2-C3-C4 107°; C4-C5-C6-N7 -150°; C5-C6-N7-H19 -172°	0.01
3	C1-C2-C3-C4 -112°; C4-C5-C6-N7 -85°; C5-C6-N7-H19 -58°	0.22
4	C1-C2-C3-C4 107°; C4-C5-C6-N7 -93°; C5-C6-N7-H19 -59°	0.23
5	C1-C2-C3-C4 113°; C4-C5-C6-N7 -86°; C5-C6-N7-H19 59°	0.24

O=[N+]([O-])OCC1CC1

conformer	shape	relative energy (kcal/mol)
1	O1-N2-O4-C5 -177°; N2-O4-C5-C6 76°; O4-C5-C6-C7 74°	0.00
2	O1-N2-O4-C5 178°; N2-O4-C5-C6 -179°; O4-C5-C6-C7 -151°	0.05
3	O1-N2-O4-C5 172°; N2-O4-C5-C6 -86°; O4-C5-C6-C7 92°	0.41
4	O1-N2-O4-C5 0°; N2-O4-C5-C6 -180°; O4-C5-C6-C7 -36°	1.47
5	O1-N2-O4-C5 -6°; N2-O4-C5-C6 -91°; O4-C5-C6-C7 -40°	1.93

Fc1ccc(/C=C/C=N/Cl)cc1

conformer	shape	relative energy (kcal/mol)
1	C4-C5-C6-C7 -180°; C6-C7-C8-N9 -180°	0.00
2	C4-C5-C6-C7 174°; C6-C7-C8-N9 -6°	3.02

Fc1ccc(/C=C/C=N\Cl)cc1

conformer	shape	relative energy (kcal/mol)
1	C4-C5-C6-C7 2°; C6-C7-C8-N9 179°	0.00
2	C4-C5-C6-C7 174°; C6-C7-C8-N9 -20°	5.04